A distorted molecule: calculated positions (Å) and forces (eV/Å, ±0.009); atoms in the order of the SMILES, hydrogens last

NCC(=O)SCc1ccncc1

Energy above the relaxed shape: 2.656 eV

22
positions, forces
N -2.371 2.630 -2.491 0.409 -3.112 0.502
C -2.328 1.941 -1.139 1.695 1.324 0.462
C -1.442 0.679 -1.015 -1.246 -0.949 0.340
O -0.682 0.255 -1.829 0.775 0.445 -0.721
S -1.882 -0.410 0.408 -1.010 1.089 0.179
C -0.637 -1.682 0.251 0.496 0.777 2.282
C 0.671 -1.090 0.766 -1.310 -2.447 0.129
C 1.049 -1.099 2.113 -11.752 -3.828 -2.351
C 2.145 -0.659 2.396 11.684 2.542 8.554
N 3.231 -0.360 1.661 -0.260 -0.210 -2.807
C 3.008 -0.533 0.320 -0.846 1.371 2.822
C 1.663 -0.852 -0.080 3.577 1.340 -5.057
H -2.832 1.853 -3.115 1.536 2.091 1.035
H -1.338 2.678 -2.712 -1.651 -0.139 -0.405
H -1.927 2.670 -0.359 -0.538 -0.795 -0.986
H -3.285 1.623 -0.794 -0.948 0.050 0.035
H -0.945 -2.599 0.813 0.125 0.980 -0.290
H -0.591 -1.899 -0.758 0.371 -0.588 -2.018
H 0.266 -1.494 2.815 1.162 0.691 -0.326
H 2.483 -0.729 3.586 -1.051 0.531 -2.903
H 3.862 -0.185 -0.285 -0.856 -0.733 -0.189
H 1.552 -0.805 -1.217 -0.363 -0.428 1.711

Bond to hydrogen, length, relaxed length, force on H away from its neighbour:
N1–H13 1.098 1.011 -2.713
N1–H14 1.057 1.012 -1.534
C2–H15 1.140 1.092 -1.372
C2–H16 1.066 1.090 0.848
C6–H17 1.119 1.089 -0.983
C6–H18 1.033 1.087 2.111
C8–H19 1.123 1.083 -1.257
C9–H20 1.239 1.082 -3.105
C11–H21 1.103 1.082 -0.790
C12–H22 1.143 1.081 -1.684